**Computed conformers (gas phase, atoms numbered as in the SMILES, hydrogens last, ±0.1 kcal/mol)**

O=C(Oc1nnsc1NC(=O)n1cnc(F)c1)N1CCCSC1

{"conformer": "1", "shape": "O1-C2-O3-C4 0°; C2-O3-C4-N5 -136°; S7-C8-N9-C10 -8°; C8-N9-C10-O11 -3°; N9-C10-N12-C13 -171°; hydrogen bond N9-H···O1 1.88 Å", "delta_e_kcal_per_mol": 0.00}
{"conformer": "2", "shape": "O1-C2-O3-C4 -14°; C2-O3-C4-N5 -139°; S7-C8-N9-C10 -4°; C8-N9-C10-O11 -7°; N9-C10-N12-C13 0°; hydrogen bond N9-H···O1 1.78 Å", "delta_e_kcal_per_mol": 0.94}
{"conformer": "3", "shape": "O1-C2-O3-C4 -13°; C2-O3-C4-N5 -139°; S7-C8-N9-C10 -5°; C8-N9-C10-O11 -7°; N9-C10-N12-C13 -1°; hydrogen bond N9-H···O1 1.78 Å", "delta_e_kcal_per_mol": 1.11}
{"conformer": "4", "shape": "O1-C2-O3-C4 -14°; C2-O3-C4-N5 -139°; S7-C8-N9-C10 -5°; C8-N9-C10-O11 -7°; N9-C10-N12-C13 -3°; hydrogen bond N9-H···O1 1.78 Å", "delta_e_kcal_per_mol": 1.23}

O=C(Oc1nnsc1OC(=O)n1ncnn1)[C@H]1CO[C@@H](S)C1

{"conformer": "1", "shape": "O1-C2-O3-C4 6°; C2-O3-C4-N5 -114°; S7-C8-O9-C10 7°; C8-O9-C10-O11 -1°; O9-C10-N12-N13 -174°", "delta_e_kcal_per_mol": 0.00}
{"conformer": "2", "shape": "O1-C2-O3-C4 4°; C2-O3-C4-N5 -124°; S7-C8-O9-C10 61°; C8-O9-C10-O11 -11°; O9-C10-N12-N13 -180°", "delta_e_kcal_per_mol": 0.26}
{"conformer": "3", "shape": "O1-C2-O3-C4 -5°; C2-O3-C4-N5 119°; S7-C8-O9-C10 -10°; C8-O9-C10-O11 3°; O9-C10-N12-N13 180°", "delta_e_kcal_per_mol": 0.76}
{"conformer": "4", "shape": "O1-C2-O3-C4 1°; C2-O3-C4-N5 141°; S7-C8-O9-C10 142°; C8-O9-C10-O11 -7°; O9-C10-N12-N13 0°", "delta_e_kcal_per_mol": 3.19}

O=C(Oc1nnsn1)c1ccncc1

{"conformer": "1", "shape": "O1-C2-O3-C4 -2°; C2-O3-C4-N5 -85°; O1-C2-C9-C10 -180°", "delta_e_kcal_per_mol": 0.00}
{"conformer": "2", "shape": "O1-C2-O3-C4 132°; C2-O3-C4-N5 152°; O1-C2-C9-C10 152°", "delta_e_kcal_per_mol": 4.78}

O=C(Oc1nnsn1)c1ccnnc1

{"conformer": "1", "shape": "O1-C2-O3-C4 3°; C2-O3-C4-N5 85°; O1-C2-C9-C10 0°", "delta_e_kcal_per_mol": 0.00}
{"conformer": "2", "shape": "O1-C2-O3-C4 1°; C2-O3-C4-N5 90°; O1-C2-C9-C10 -180°", "delta_e_kcal_per_mol": 0.09}